Proton affinities, calculated (isolated molecules, 298.15 K, from a machine-learned potential, ±0.5 kcal/mol)

CN=CC1CC1

| ion formed | atom | proton affinity (kcal/mol) |
| --- | --- | --- |
| C[NH+]=CC1CC1 | N | 228.7 |

NC1CN(C(F)(F)F)CCO1

| ion formed | atom | proton affinity (kcal/mol) |
| --- | --- | --- |
| [NH3+]C1CN(C(F)(F)F)CCO1 | N | 211.9 |
| NC1C[NH+](C(F)(F)F)CCO1 | N | 205.5 |

Cc1ccc(CC(CC=O)N(C)C)cc1

| ion formed | atom | proton affinity (kcal/mol) |
| --- | --- | --- |
| Cc1ccc(CC(CC=O)[NH+](C)C)cc1 | N | 238.6 |

O=C1CCC(Cl)CC1C(F)(F)F

| ion formed | atom | proton affinity (kcal/mol) |
| --- | --- | --- |
| [OH+]=C1CCC(Cl)CC1C(F)(F)F | O | 190.9 |

O=C1NC(=O)C(C(=O)O)N1

| ion formed | atom | proton affinity (kcal/mol) |
| --- | --- | --- |
| O=C1NC(=[OH+])C(C(=O)O)N1 | O | 194.8 |
| O=C(O)C1NC(=[OH+])NC1=O | O | 194.7 |
| O=C1NC(=O)C(C(O)=[OH+])N1 | O | 189.7 |

CC(=O)NCC(C)N

| ion formed | atom | proton affinity (kcal/mol) |
| --- | --- | --- |
| CC(=O)NCC(C)[NH3+] | N | 233.6 |

CS(=O)(=O)c1nccs1

| ion formed | atom | proton affinity (kcal/mol) |
| --- | --- | --- |
| CS(=O)(=O)c1[nH+]ccs1 | N | 209.9 |
| CS(=O)(=[OH+])c1nccs1 | O | 194.5 |